Bond lengths and angles (computed, gas phase, atoms numbered as in the SMILES, hydrogens last)

**C[C@@H]1CSCC[C@@H]1P(C)C**

bond: length (Å)
C1-C2: 1.525
C2-C3: 1.530
C3-S4: 1.807
S4-C5: 1.805
C5-C6: 1.523
C6-C7: 1.532
C7-P8: 1.859
P8-C9: 1.839
P8-C10: 1.839
C7-C2: 1.540

angle: value (degrees)
C1-C2-C3: 111.6
C1-C2-C7: 114.0
C3-C2-C7: 110.4
C2-C3-S4: 114.0
C3-S4-C5: 97.1
S4-C5-C6: 112.4
C5-C6-C7: 112.6
C6-C7-P8: 109.7
C6-C7-C2: 112.9
P8-C7-C2: 112.3
C7-P8-C9: 99.7
C7-P8-C10: 99.1
C9-P8-C10: 98.0

**NNc1ccc(OCn2ncnc2B(O)O[C@@H](N)O)[nH]1**

bond: length (Å)
N1-N2: 1.424
N2-C3: 1.415
C3:C4: 1.369
C4:C5: 1.433
C5:C6: 1.363
C6-O7: 1.361
O7-C8: 1.417
C8-N9: 1.439
N9:N10: 1.351
N10:C11: 1.320
C11:N12: 1.356
N12:C13: 1.331
C13-B14: 1.569
B14-O15: 1.360
B14-O16: 1.349
O16-C17: 1.432
C17-N18: 1.445
C17-O19: 1.369
C6:N20: 1.375
N20:C3: 1.370
C13:N9: 1.353

angle: value (degrees)
N1-N2-C3: 114.9
N2-C3-C4: 132.5
N2-C3-N20: 118.4
C4-C3-N20: 108.8
C3-C4-C5: 107.0
C4-C5-C6: 106.7
C5-C6-O7: 130.7
C5-C6-N20: 109.1
O7-C6-N20: 120.1
C6-O7-C8: 113.1
O7-C8-N9: 112.5
C8-N9-N10: 119.9
C8-N9-C13: 129.5
N10-N9-C13: 110.5

**Nc1cc(N)nc(Br)c1**

bond: length (Å)
N1-C2: 1.379
C2:C3: 1.390
C3:C4: 1.395
C4-N5: 1.378
C4:N6: 1.339
N6:C7: 1.319
C7-Br8: 1.897
C7:C9: 1.380
C9:C2: 1.402

angle: value (degrees)
N1-C2-C3: 121.1
N1-C2-C9: 120.3
C3-C2-C9: 118.6
C2-C3-C4: 118.7
C3-C4-N5: 121.1
C3-C4-N6: 123.4
N5-C4-N6: 115.5
C4-N6-C7: 116.2
N6-C7-Br8: 115.7
N6-C7-C9: 126.4
Br8-C7-C9: 117.9
C7-C9-C2: 116.8

**O=C(C[C@@H]1NCCCS1)c1ccco1**

bond: length (Å)
O1=C2: 1.216
C2-C3: 1.515
C3-C4: 1.521
C4-N5: 1.441
N5-C6: 1.459
C6-C7: 1.526
C7-C8: 1.521
C8-S9: 1.811
C2-C10: 1.464
C10:C11: 1.363
C11:C12: 1.423
C12:C13: 1.359
C13:O14: 1.353
S9-C4: 1.832
O14:C10: 1.367

angle: value (degrees)
O1-C2-C3: 121.1
O1-C2-C10: 120.0
C3-C2-C10: 118.8
C2-C3-C4: 108.9
C3-C4-N5: 110.1
C3-C4-S9: 108.0
N5-C4-S9: 114.4
C4-N5-C6: 113.6
N5-C6-C7: 114.8
C6-C7-C8: 112.0
C7-C8-S9: 112.0
C8-S9-C4: 96.3
C2-C10-C11: 131.0
C2-C10-O14: 118.8

**NN(Cc1ccccc1)C(=O)O**

bond: length (Å)
N1-N2: 1.406
N2-C3: 1.458
C3-C4: 1.507
C4:C5: 1.392
C5:C6: 1.393
C6:C7: 1.389
C7:C8: 1.393
C8:C9: 1.389
N2-C10: 1.389
C10=O11: 1.204
C10-O12: 1.336
C9:C4: 1.398

angle: value (degrees)
N1-N2-C3: 117.9
N1-N2-C10: 116.1
C3-N2-C10: 118.9
N2-C3-C4: 112.0
C3-C4-C5: 120.9
C3-C4-C9: 119.9
C5-C4-C9: 119.2
C4-C5-C6: 120.6
C5-C6-C7: 119.9
C6-C7-C8: 119.8
C7-C8-C9: 120.2
C8-C9-C4: 120.2
N2-C10-O11: 122.9
N2-C10-O12: 113.9

**C=C(C)N(C(=O)O)c1ccc(C)cc1**

bond: length (Å)
C1=C2: 1.337
C2-C3: 1.500
C2-N4: 1.425
N4-C5: 1.369
C5=O6: 1.208
C5-O7: 1.353
N4-C8: 1.433
C8:C9: 1.388
C9:C10: 1.389
C10:C11: 1.395
C11-C12: 1.502
C11:C13: 1.395
C13:C14: 1.389
C14:C8: 1.388

angle: value (degrees)
C1-C2-C3: 122.0
C1-C2-N4: 119.9
C3-C2-N4: 118.0
C2-N4-C5: 121.7
C2-N4-C8: 118.2
C5-N4-C8: 119.7
N4-C5-O6: 126.5
N4-C5-O7: 111.2
O6-C5-O7: 122.3
N4-C8-C9: 120.4
N4-C8-C14: 119.5
C9-C8-C14: 120.1
C8-C9-C10: 119.8
C9-C10-C11: 121.0